Reaction enthalpies from bond strengths (computed, gas phase, 298.15 K, bond dissociation enthalpies in kJ/mol, ±2 kJ/mol)

O=C(O)C1C(=O)NC1CO + Br → OCBr + O=C(O)C1CNC1=O
Broken: C-C in O=C(O)C1C(=O)NC1CO 375, Br-H in Br 365
Formed: C-Br in OCBr 287, C-H in O=C(O)C1CNC1=O 415
ΔH = 740 - 702 = 38 kJ/mol

O=C(O)C1C(=O)NC1O + [H][H] → O=CO + O=C1CC(O)N1
Broken: C-C in O=C(O)C1C(=O)NC1O 391, H-H in [H][H] 435
Formed: C-H in O=CO 412, C-H in O=C1CC(O)N1 423
ΔH = 826 - 835 = -9 kJ/mol